Bond strengths of CC(=O)Nc1ccc(C(C)=O)[nH]1 (computed, gas phase, 298.15 K, machine-learned potential, ±0.5 kcal/mol)

| bond | radicals formed | bond dissociation enthalpy (kcal/mol) |
| --- | --- | --- |
| C-C | [CH3] (methyl radical) + CC(=O)c1ccc(N[C]=O)[nH]1 | 90.5 |
| C-N | C[C]=O (acetyl radical) + CC(=O)c1ccc([NH])[nH]1 | 75.5 |
| C-N | CC([NH])=O + CC(=O)c1cc[c][nH]1 | 118.1 |
| C-C | CC(=O)Nc1cc[c][nH]1 + C[C]=O (acetyl radical) | 110.8 |
| C-C | CC(=O)Nc1ccc([C]=O)[nH]1 + [CH3] (methyl radical) | 86.3 |
| C-H | [CH2]C(=O)Nc1ccc(C(C)=O)[nH]1 + [H] (hydrogen atom) | 99.7 |
| N-H | CC(=O)[N]c1ccc(C(C)=O)[nH]1 + [H] (hydrogen atom) | 85.7 |
| C-H | CC(=O)Nc1[c]cc(C(C)=O)[nH]1 + [H] (hydrogen atom) | 119.9 |
| C-H | CC(=O)Nc1c[c]c(C(C)=O)[nH]1 + [H] (hydrogen atom) | 119.3 |
| C-H | [CH2]C(=O)c1ccc(NC(C)=O)[nH]1 + [H] (hydrogen atom) | 96.3 |
| N-H | CC(=O)NC1=CC=C(C(C)=O)[N]1 + [H] (hydrogen atom) | 88.0 |